# Bond dissociation enthalpies (calculated, gas phase, 298.15 K, some bonds left out, ±0.5 kcal/mol)

## COC(=O)c1ncsn1

bond: radicals formed | bond dissociation enthalpy (kcal/mol)
C-O: methyl radical ([CH3]) + [O]C(=O)c1ncsn1 | 88.1
C-O: methoxy radical (C[O]) + O=[C]c1ncsn1 | 100.5
C-C: CO[C]=O + [c]1ncsn1 | 102.6
C-H: COC(=O)c1n[c]sn1 + hydrogen atom ([H]) | 112.9

## COC(=O)c1nnco1

C-O: methyl radical ([CH3]) + [O]C(=O)c1nnco1 | 91.0
C-O: methoxy radical (C[O]) + O=[C]c1nnco1 | 101.3
C-C: CO[C]=O + [c]1nnco1 | 109.8
C-H: [CH2]OC(=O)c1nnco1 + hydrogen atom ([H]) | 99.9
C-H: COC(=O)c1nn[c]o1 + hydrogen atom ([H]) | 121.5

## COC(=O)c1nnno1

C-O: methyl radical ([CH3]) + [O]C(=O)c1nnno1 | 92.2
C-O: methoxy radical (C[O]) + O=[C]c1nnno1 | 102.6
C-H: [CH2]OC(=O)c1nnno1 + hydrogen atom ([H]) | 100.2

## COC(=O)c1nnon1

C-O: methyl radical ([CH3]) + [O]C(=O)c1nnon1 | 91.3
C-O: methoxy radical (C[O]) + O=[C]c1nnon1 | 101.4
C-C: CO[C]=O + [c]1nnon1 | 110.2